Bonds broken and formed, computed (isolated molecules, 298.15 K, bond dissociation enthalpies in kJ/mol, from a machine-learned potential, ±2 kJ/mol):

C=CC1CCN(O)CC1 + [H][H] (hydrogen) -> O (water) + C=CC1CCNCC1: ΔH -194 kJ/mol
  broken: O-N in C=CC1CCN(O)CC1 266, H-H in [H][H] (hydrogen) 435
  formed: O-H in O (water) 496, N-H in C=CC1CCNCC1 399

CCOCC(=O)O + S (hydrogen sulfide) -> CCOCS + O=CO (formic acid): ΔH 29 kJ/mol
  broken: C-C in CCOCC(=O)O 364, S-H in S (hydrogen sulfide) 380
  formed: C-S in CCOCS 303, C-H in O=CO (formic acid) 412

COC(=O)CC1CO1 + BrBr (bromine) -> Br (hydrogen bromide) + COC(=O)CC1OC1Br: ΔH -50 kJ/mol
  broken: H-C in COC(=O)CC1CO1 434, Br-Br in BrBr (bromine) 192
  formed: H-Br in Br (hydrogen bromide) 365, C-Br in COC(=O)CC1OC1Br 311